Isomers of C6H12O (calculated, isolated molecules, 298.15 K, ±0.3 kcal/mol):

| isomer | relative enthalpy (kcal/mol) |
| --- | --- |
| C[C@@H]1CCC[C@@H]1O | 0.0 |
| CC[C@@H]1CCCO1 | 6.6 |
| C=CC(C)(C)CO | 14.0 |
| C=CCC[C@@H](C)O | 14.4 |
| CC/C=C/CCO | 15.4 |
| C=C[C@@H](C)CCO | 16.8 |
| C=CCCCCO | 18.8 |
| C=COCC(C)C | 19.3 |
| C/C=C/OCCC | 20.3 |
| C[C@@H]1C[C@H]1CCO | 22.3 |
| CC(C)[C@@H]1CCO1 | 22.8 |
| C=CCCCOC | 27.6 |